# Conformers, calculated (gas phase, atoms numbered as in the SMILES, hydrogens last, from a machine-learned potential, ±0.1 kcal/mol)

## Cc1ccc(N(CCl)C(=O)O)cc1

conformer,shape,energy above the lowest (kcal/mol)
1,C4-C5-N6-C7 -82°; C5-N6-C7-Cl8 -76°; C5-N6-C9-O10 172°; N6-C9-O11-H21 -178°,0.00
2,C4-C5-N6-C7 -125°; C5-N6-C7-Cl8 -90°; C5-N6-C9-O10 179°; N6-C9-O11-H21 180°,0.24
3,C4-C5-N6-C7 35°; C5-N6-C7-Cl8 -91°; C5-N6-C9-O10 -3°; N6-C9-O11-H21 -180°,0.51
4,C4-C5-N6-C7 -87°; C5-N6-C7-Cl8 -73°; C5-N6-C9-O10 170°; N6-C9-O11-H21 3°,3.21
5,C4-C5-N6-C7 -135°; C5-N6-C7-Cl8 -98°; C5-N6-C9-O10 -18°; N6-C9-O11-H21 -28°,6.08

## CCC(=O)/C=C(/O)C1CCC1

conformer,shape,energy above the lowest (kcal/mol)
1,C1-C2-C3-O4 2°; C2-C3-C5-C6 -173°; C5-C6-O7-H18 2°; C5-C6-C8-C9 -122°,0.00
2,C1-C2-C3-O4 1°; C2-C3-C5-C6 175°; C5-C6-O7-H18 177°; C5-C6-C8-C9 82°,0.69
3,C1-C2-C3-O4 -104°; C2-C3-C5-C6 -174°; C5-C6-O7-H18 -177°; C5-C6-C8-C9 -81°,1.60
4,C1-C2-C3-O4 2°; C2-C3-C5-C6 -171°; C5-C6-O7-H18 -174°; C5-C6-C8-C9 174°,2.45

## CCOc1ncc(CCO)[nH]1

conformer,shape,energy above the lowest (kcal/mol)
1,C1-C2-O3-C4 180°; C2-O3-C4-N5 0°; C6-C7-C8-C9 127°; C7-C8-C9-O10 66°; C8-C9-O10-H22 -178°; hydrogen bond N11-H···O10 2.27 Å,0.00
2,C1-C2-O3-C4 -81°; C2-O3-C4-N5 -4°; C6-C7-C8-C9 -126°; C7-C8-C9-O10 -66°; C8-C9-O10-H22 178°; hydrogen bond N11-H···O10 2.27 Å,0.16
3,C1-C2-O3-C4 -178°; C2-O3-C4-N5 1°; C6-C7-C8-C9 135°; C7-C8-C9-O10 65°; C8-C9-O10-H22 75°; hydrogen bond N11-H···O10 2.24 Å,0.50
4,C1-C2-O3-C4 79°; C2-O3-C4-N5 4°; C6-C7-C8-C9 -133°; C7-C8-C9-O10 -66°; C8-C9-O10-H22 -76°; hydrogen bond N11-H···O10 2.25 Å,0.67
5,C1-C2-O3-C4 -178°; C2-O3-C4-N5 2°; C6-C7-C8-C9 -98°; C7-C8-C9-O10 61°; C8-C9-O10-H22 -48°,1.05

## COC(=O)[C@H]1COC(=O)[C@@H]1C(F)F

conformer,shape,energy above the lowest (kcal/mol)
1,C1-O2-C3-O4 -1°; O2-C3-C5-C6 110°; C8-C10-C11-F12 -64°,0.00
2,C1-O2-C3-O4 0°; O2-C3-C5-C6 66°; C8-C10-C11-F12 -65°,0.46
3,C1-O2-C3-O4 1°; O2-C3-C5-C6 -167°; C8-C10-C11-F12 178°,0.96
4,C1-O2-C3-O4 -1°; O2-C3-C5-C6 -77°; C8-C10-C11-F12 -66°,1.69
5,C1-O2-C3-O4 -1°; O2-C3-C5-C6 48°; C8-C10-C11-F12 -54°,3.12

## CS(=O)(=O)COC(=S)Cc1ccc(F)cc1

conformer,shape,energy above the lowest (kcal/mol)
1,C1-S2-C5-O6 -66°; S2-C5-O6-C7 104°; C5-O6-C7-S8 9°; O6-C7-C9-C10 80°; C7-C9-C10-C11 -82°,0.00
2,C1-S2-C5-O6 -55°; S2-C5-O6-C7 -95°; C5-O6-C7-S8 -13°; O6-C7-C9-C10 -57°; C7-C9-C10-C11 117°,1.06
3,C1-S2-C5-O6 62°; S2-C5-O6-C7 -165°; C5-O6-C7-S8 -4°; O6-C7-C9-C10 -65°; C7-C9-C10-C11 -78°,1.39
4,C1-S2-C5-O6 -69°; S2-C5-O6-C7 106°; C5-O6-C7-S8 -3°; O6-C7-C9-C10 -76°; C7-C9-C10-C11 -88°,2.14

## N#C[C@H]1CC[C@H](N)C1

conformer,shape,energy above the lowest (kcal/mol)
1,C5-C6-N7-H15 65°,0.00
2,C5-C6-N7-H15 62°,1.44
3,C5-C6-N7-H15 -52°,1.98
4,C5-C6-N7-H15 -170°,2.23
5,C5-C6-N7-H15 -54°,2.29